Calculated geometry and vibrations (isolated molecules, Å, at the energy minimum)

CO/C=C\P, C3H7OP:

12
C3H7OP
H -1.5697 -0.0746 3.0552
C -1.0221 -0.8094 0.8084
C -0.4196 -0.4349 -0.3214
H -0.8084 -0.6895 -1.3014
H -1.9122 -1.4152 0.7177
C 1.2093 0.6344 -1.5979
P -0.3581 -0.5016 2.4676
H 1.4606 -0.2645 -2.1628
O 0.7216 0.3009 -0.3093
H 2.1046 1.2279 -1.4485
H 0.4748 1.2203 -2.1521
H 0.1193 0.8063 2.2446

Vibrational wavenumbers, cm⁻¹: 32, 85, 155, 175, 346, 400, 620, 691, 705, 857, 898, 918, 1011, 1103, 1155, 1185, 1199, 1287, 1390, 1483, 1507, 1514, 1678, 2406, 2429, 3025, 3094, 3151, 3162, 3202
Zero-point energy: 58.4 kcal/mol
Entropy at 298.15 K (vibrations below 60 cm^-1 counted as 60): 348.1 J/(mol K)
Rotational constants (GHz): 11.873, 1.887, 1.663

C/N=C(\[SiH3])Cc1ccc(F)cc1, C9H12FNSi:

24
C9H12FNSi
F -2.7720 0.3530 -3.7770
C -2.2711 0.0724 -0.2159
C -0.3477 0.7769 1.2782
H -1.0207 0.3930 2.0471
H -3.8476 -0.4883 -1.5888
H -0.6111 -2.2417 1.2297
C 3.3093 -0.0043 1.3009
H -2.7869 -0.3057 0.6568
H 1.3788 -2.3750 -0.1231
H 1.5329 -2.5465 2.2669
H -0.4548 1.4022 -3.3530
Si 0.8191 -1.8917 1.1533
C -0.9480 1.0359 -2.4652
H 3.8575 0.3402 0.4247
H 3.2405 -1.0963 1.2614
C -2.1985 0.4512 -2.5659
C -1.0170 0.6602 -0.0706
H -0.1199 1.8183 1.5067
N 2.0348 0.6837 1.3453
H 3.8898 0.2758 2.1786
H 0.6159 1.5844 -1.1079
C -0.3625 1.1335 -1.2101
C -2.8751 -0.0361 -1.4649
C 0.9541 0.0050 1.2927

Vibrational wavenumbers, cm⁻¹: 25, 42, 56, 105, 125, 162, 224, 238, 272, 321, 356, 386, 422, 423, 486, 494, 541, 593, 642, 660, 696, 733, 784, 832, 848, 862, 913, 927, 956, 959, 968, 981, 1035, 1049, 1095, 1114, 1118, 1174, 1177, 1221, 1230, 1265, 1302, 1320, 1344, 1442, 1448, 1477, 1481, 1509, 1550, 1643, 1657, 1665, 2252, 2257, 2266, 3001, 3043, 3090, 3100, 3115, 3182, 3184, 3216, 3216
Zero-point energy: 116.2 kcal/mol
Entropy at 298.15 K (vibrations below 60 cm^-1 counted as 60): 467.4 J/(mol K)
Rotational constants (GHz): 1.664, 0.405, 0.382

NC(=O)C=C=CCc1ccco1, C9H9NO2:

21
C9H9NO2
H 0.9632 0.0038 1.4094
N 1.4288 -0.4319 2.1865
C 0.3133 2.5445 -0.5353
H 0.7338 -3.6328 1.4281
C 1.4789 -1.7819 2.3156
H -1.9968 1.7263 -2.7016
C -0.6240 0.7347 -1.3477
C -1.2199 1.7869 -1.9603
H -0.8195 3.9920 -1.6854
H -1.5642 -0.9497 -2.1755
C -0.7877 -0.7414 -1.4406
C -0.6053 2.9698 -1.4314
H 0.1384 -1.1969 -1.7917
O 0.3192 1.1823 -0.4650
O 2.1852 -2.3493 3.1284
H -2.1509 -1.1245 0.2833
H 2.0735 0.1019 2.7386
C 0.5911 -2.5618 1.4006
H 1.0104 3.0508 0.1059
C -1.1575 -1.3281 -0.0997
C -0.3101 -1.9947 0.6378

Vibrational wavenumbers, cm⁻¹: 37, 48, 62, 89, 127, 187, 233, 311, 327, 357, 395, 505, 555, 571, 608, 609, 638, 661, 742, 753, 818, 829, 880, 883, 898, 905, 909, 951, 1017, 1033, 1103, 1109, 1123, 1175, 1197, 1242, 1265, 1288, 1328, 1376, 1420, 1435, 1477, 1554, 1634, 1646, 1755, 2017, 3058, 3111, 3157, 3196, 3259, 3270, 3292, 3582, 3726
Zero-point energy: 102.5 kcal/mol
Entropy at 298.15 K (vibrations below 60 cm^-1 counted as 60): 446.6 J/(mol K)
Rotational constants (GHz): 2.016, 0.504, 0.413

C=CC[C@@H](C=O)P(C)C, C7H13OP:

22
C7H13OP
H 1.2084 -1.2978 -2.1663
C -0.5487 0.4879 -1.0375
C 2.3870 0.6901 -0.3327
C 1.6301 -1.8188 -1.3067
H -0.0688 1.4021 1.4685
H -2.8955 -0.2393 -0.0465
H 1.1069 -2.7646 -1.1745
C -3.0675 0.3481 0.8449
H -2.3253 1.3350 2.5215
H 2.0764 1.0156 -1.3256
H -0.8263 -1.2542 0.1317
C -0.2710 -0.3156 0.1921
O -0.8689 0.0254 -2.1090
H 3.4547 0.4747 -0.3599
H 2.6810 -2.0384 -1.4961
P 1.5280 -0.8372 0.2362
H -0.3962 1.5782 -0.9234
H -4.0918 0.6074 1.0688
H -0.2503 -0.0987 2.3299
H 2.2339 1.5008 0.3790
C -0.6175 0.4534 1.4612
C -2.0786 0.7462 1.6445

Vibrational wavenumbers, cm⁻¹: 54, 78, 109, 142, 151, 194, 204, 225, 245, 267, 294, 314, 370, 467, 559, 603, 680, 724, 735, 826, 872, 886, 914, 940, 945, 969, 999, 1027, 1053, 1088, 1140, 1183, 1221, 1320, 1322, 1331, 1337, 1385, 1419, 1462, 1465, 1468, 1478, 1481, 1484, 1693, 1755, 2909, 3010, 3030, 3032, 3054, 3066, 3118, 3122, 3124, 3128, 3145, 3157, 3242
Zero-point energy: 115.8 kcal/mol
Entropy at 298.15 K (vibrations below 60 cm^-1 counted as 60): 440.9 J/(mol K)
Rotational constants (GHz): 2.109, 0.905, 0.771

C#CC[C@@H](C=C)O/C=C/c1ccncc1, C13H13NO:

28
C13H13NO
C -3.2614 1.1965 -0.3035
C -0.9972 2.1174 -0.8554
H -3.7537 0.3215 0.1199
H -0.2331 -0.5195 2.1833
H -1.5799 0.0676 -1.0134
C 3.9579 -2.2129 -0.0115
C -4.2388 1.7033 -2.7295
H -1.2309 2.4073 -1.8727
C -1.7557 0.9240 -0.3548
N 4.0311 -3.0102 1.0565
C 2.8644 -1.4108 -0.3082
H 4.8210 -2.2146 -0.6649
C -0.3035 -0.2050 1.1515
C -3.8101 1.4812 -1.6256
H -3.4384 2.0373 0.3674
H 0.1160 2.5420 0.8814
C 0.6117 -0.5508 0.2367
H 2.8790 -0.7848 -1.1901
C 1.7562 -1.4100 0.5404
C -0.1270 2.8184 -0.1346
C 1.8219 -2.2584 1.6498
H 0.3630 3.6854 -0.5519
H 3.0226 -3.6736 2.7194
O -1.4030 0.5608 0.9745
H 0.9914 -2.3500 2.3353
H 0.5627 -0.1482 -0.7653
C 2.9631 -3.0163 1.8614
H -4.6293 1.9023 -3.6962

Vibrational wavenumbers, cm⁻¹: 26, 36, 60, 82, 103, 117, 138, 173, 220, 267, 284, 327, 340, 352, 385, 420, 473, 517, 544, 622, 648, 661, 669, 678, 684, 751, 806, 826, 854, 878, 897, 951, 955, 961, 979, 987, 1002, 1008, 1014, 1029, 1090, 1106, 1111, 1126, 1192, 1218, 1243, 1260, 1278, 1310, 1317, 1334, 1360, 1371, 1375, 1392, 1446, 1454, 1483, 1532, 1596, 1646, 1689, 1700, 2180, 3024, 3060, 3110, 3157, 3170, 3171, 3174, 3190, 3194, 3197, 3204, 3250, 3463
Zero-point energy: 141.4 kcal/mol
Entropy at 298.15 K (vibrations below 60 cm^-1 counted as 60): 505.3 J/(mol K)
Rotational constants (GHz): 1.590, 0.229, 0.224